Bonds broken and formed, calculated (gas phase, 298.15 K, bond dissociation enthalpies in kJ/mol, ±3 kJ/mol):

COc1ccc(C(O)C(O)CCCO)cc1 + OO → OCO + COc1ccc(C(O)C(O)CCO)cc1; broken C-C in COc1ccc(C(O)C(O)CCCO)cc1 370, O-O in OO 210; formed C-O in OCO 413, C-O in COc1ccc(C(O)C(O)CCO)cc1 398; ΔH 580 - 811 = -231 kJ/mol